## Geometry, calculated (gas phase, Å, at the energy minimum)

34
C12H18N2OS
C -1.812 1.532 -0.885
O -0.209 -1.198 -0.370
H -1.538 2.550 -3.960
H 3.384 -0.479 0.536
N -1.263 1.808 -2.073
H -3.939 3.113 -3.645
H 4.141 -3.777 1.279
H 4.586 -3.162 2.880
H 1.235 0.442 1.526
S 2.418 -2.434 2.294
H 0.014 -1.583 1.659
H -0.752 0.427 2.068
H 1.805 1.410 0.179
C 1.859 -2.023 0.620
H -2.260 -0.131 1.331
H 4.666 -2.087 1.479
H -4.984 2.582 -1.424
C 1.418 0.430 0.450
C 2.402 -0.681 0.111
C -2.031 2.352 -3.016
H -2.046 1.574 1.784
C -1.545 0.697 1.378
H 0.322 0.463 -1.382
H 2.173 -2.834 -0.038
N -0.968 1.010 0.088
C 0.144 0.193 -0.346
H -3.612 1.546 0.330
H -0.095 -2.967 0.579
C -3.370 2.666 -2.845
C -3.940 2.374 -1.612
C 0.329 -1.972 0.684
C -3.168 1.798 -0.618
H 2.520 -0.731 -0.973
C 4.116 -2.908 1.933

Structure: CS[C@@H]1CC[C@H](N(C)c2ccccn2)OC1